# Conformers (computed, gas phase, atoms numbered as in the SMILES, hydrogens last, ±0.1 kcal/mol)

## CC(=O)Oc1cc2ccccc2o1

| conformer | shape | ΔE (kcal/mol) |
| --- | --- | --- |
| 1 | C1-C2-O4-C5 -180°; C2-O4-C5-C6 -1° | 0.00 |
| 2 | C1-C2-O4-C5 176°; C2-O4-C5-C6 106° | 0.69 |
| 3 | C1-C2-O4-C5 -2°; C2-O4-C5-C6 110° | 3.37 |
| 4 | C1-C2-O4-C5 -6°; C2-O4-C5-C6 107° | 3.39 |

## CC(=O)Oc1ccc2cc(C(F)(F)F)oc2c1

| conformer | shape | ΔE (kcal/mol) |
| --- | --- | --- |
| 1 | C1-C2-O4-C5 -179°; C2-O4-C5-C6 72°; C9-C10-C11-F12 0° | 0.00 |
| 2 | C1-C2-O4-C5 0°; C2-O4-C5-C6 92°; C9-C10-C11-F12 1° | 4.13 |

## CC(=O)Oc1ccc2cc(C)oc2c1

| conformer | shape | ΔE (kcal/mol) |
| --- | --- | --- |
| 1 | C1-C2-O4-C5 180°; C2-O4-C5-C6 69° | 0.00 |
| 2 | C1-C2-O4-C5 180°; C2-O4-C5-C6 -89° | 0.04 |
| 3 | C1-C2-O4-C5 2°; C2-O4-C5-C6 91° | 3.47 |

## CC(=O)Oc1ccc2cc(CN)oc2c1

| conformer | shape | ΔE (kcal/mol) |
| --- | --- | --- |
| 1 | C1-C2-O4-C5 -180°; C2-O4-C5-C6 78°; C9-C10-C11-N12 -113°; C10-C11-N12-H24 -60° | 0.00 |
| 2 | C1-C2-O4-C5 180°; C2-O4-C5-C6 63°; C9-C10-C11-N12 113°; C10-C11-N12-H24 -56° | 0.05 |
| 3 | C1-C2-O4-C5 -180°; C2-O4-C5-C6 71°; C9-C10-C11-N12 0°; C10-C11-N12-H24 59° | 0.51 |
| 4 | C1-C2-O4-C5 -179°; C2-O4-C5-C6 78°; C9-C10-C11-N12 -10°; C10-C11-N12-H24 172° | 0.78 |
| 5 | C1-C2-O4-C5 180°; C2-O4-C5-C6 -70°; C9-C10-C11-N12 -11°; C10-C11-N12-H24 -70° | 0.81 |

## CC(=O)Oc1ccc2cc(CO)oc2c1

| conformer | shape | ΔE (kcal/mol) |
| --- | --- | --- |
| 1 | C1-C2-O4-C5 179°; C2-O4-C5-C6 -66°; C9-C10-C11-O12 114°; C10-C11-O12-H24 57° | 0.00 |
| 2 | C1-C2-O4-C5 -179°; C2-O4-C5-C6 73°; C9-C10-C11-O12 112°; C10-C11-O12-H24 -54° | 0.40 |
| 3 | C1-C2-O4-C5 180°; C2-O4-C5-C6 -96°; C9-C10-C11-O12 113°; C10-C11-O12-H24 -54° | 0.48 |
| 4 | C1-C2-O4-C5 -180°; C2-O4-C5-C6 76°; C9-C10-C11-O12 3°; C10-C11-O12-H24 -177° | 1.23 |

## CC(=O)Oc1ccc2cc(S(C)(=O)=O)oc2c1

| conformer | shape | ΔE (kcal/mol) |
| --- | --- | --- |
| 1 | C1-C2-O4-C5 180°; C2-O4-C5-C6 112°; C9-C10-S11-C12 -114° | 0.00 |
| 2 | C1-C2-O4-C5 180°; C2-O4-C5-C6 104°; C9-C10-S11-C12 -115° | 0.04 |
| 3 | C1-C2-O4-C5 -179°; C2-O4-C5-C6 65°; C9-C10-S11-C12 114° | 0.13 |
| 4 | C1-C2-O4-C5 -178°; C2-O4-C5-C6 65°; C9-C10-S11-C12 117° | 0.14 |